# Calculated isomers (isolated molecules, 298.15 K)

## C5H9N (±0.7 kJ/mol)

{"isomer": "C=C/C(C)=N/C", "relative_enthalpy_kj_per_mol": 0.0}
{"isomer": "C=C/C(C)=N\\C", "relative_enthalpy_kj_per_mol": 2.4}

## C8H10S (±0.8 kJ/mol)

{"isomer": "C#C[C@@H](C=C)S/C=C\\C", "relative_enthalpy_kj_per_mol": 0.0}
{"isomer": "C#C[C@@H](C=C)S/C=C/C", "relative_enthalpy_kj_per_mol": 0.5}

## C7H7FOS (±1.9 kJ/mol)

{"isomer": "O[C@@H](S)c1ccc(F)cc1", "relative_enthalpy_kj_per_mol": 0.0}
{"isomer": "CC(=O)c1ccc(CF)s1", "relative_enthalpy_kj_per_mol": 9.5}
{"isomer": "Fc1cccc(OCS)c1", "relative_enthalpy_kj_per_mol": 35.8}
{"isomer": "O[C@@H](F)/C=C/c1cccs1", "relative_enthalpy_kj_per_mol": 36.7}
{"isomer": "FCC(=S)Cc1ccco1", "relative_enthalpy_kj_per_mol": 117.8}
{"isomer": "FC[C@@H]1O[C@H]1c1cccs1", "relative_enthalpy_kj_per_mol": 133.2}

## C9H19OP (±0.9 kJ/mol)

{"isomer": "C[C@@H]1CC[C@@H](O)[C@H](P(C)C)C1", "relative_enthalpy_kj_per_mol": 0.0}
{"isomer": "C[C@@H]1CC[C@H](O)[C@H](P(C)C)C1", "relative_enthalpy_kj_per_mol": 0.0}
{"isomer": "C[C@@H]1CC[C@H](O)[C@@H](P(C)C)C1", "relative_enthalpy_kj_per_mol": 7.2}
{"isomer": "C[C@@H]1CC[C@@H](O)[C@@H](P(C)C)C1", "relative_enthalpy_kj_per_mol": 7.5}

## C11H16BrClN2S (±1.1 kJ/mol)

{"isomer": "Cl[C@@H]1NC[C@H](CCCc2cncs2)C[C@H]1Br", "relative_enthalpy_kj_per_mol": 0.0}
{"isomer": "Cl[C@@H]1NC[C@H](CCCc2cncs2)C[C@@H]1Br", "relative_enthalpy_kj_per_mol": 7.1}
{"isomer": "Cl[C@@H]1NC[C@@H](CCCc2cncs2)C[C@@H]1Br", "relative_enthalpy_kj_per_mol": 9.9}
{"isomer": "Cl[C@@H]1NC[C@@H](CCCc2cncs2)C[C@H]1Br", "relative_enthalpy_kj_per_mol": 22.0}

## C12H16 (±2 kJ/mol)

{"isomer": "C=Cc1cccc(CC(C)C)c1", "relative_enthalpy_kj_per_mol": 0.0}
{"isomer": "c1ccc(CCCC2CC2)cc1", "relative_enthalpy_kj_per_mol": 50.9}
{"isomer": "CC#CC1=CCC[C@@H]1C1CCC1", "relative_enthalpy_kj_per_mol": 227.7}
{"isomer": "C#CC[C@H]1CC[C@H](C#CC)CC1", "relative_enthalpy_kj_per_mol": 258.0}
{"isomer": "C(=C/C=C/C1CC1)/C=C/C1CC1", "relative_enthalpy_kj_per_mol": 282.4}